**Bonds broken and formed (computed, gas phase, 298.15 K, bond dissociation enthalpies in kJ/mol, ±2 kJ/mol)**

CN(C)N1CCC(C#N)C1 + CCl (chloromethane) -> CN(C)C (trimethylamine) + N#CC1CCN(Cl)C1: ΔH 17.9 kJ/mol
  broken: N-N in CN(C)N1CCC(C#N)C1 228.5, C-Cl in CCl (chloromethane) 349.7
  formed: N-C in CN(C)C (trimethylamine) 329.9, N-Cl in N#CC1CCN(Cl)C1 230.4